# Reaction energies, calculated (gas phase, 298.15 K, from a machine-learned potential, ±3 kJ/mol)

reaction: heat of reaction (kJ/mol)
- CC(CNCC(C)C)=NO + O (water) ⇌ CC(=O)CNCC(C)C + NO (hydroxylamine): 44
- CN=C(C)CNCC(C)C + O (water) ⇌ CC(=O)CNCC(C)C + CN (methylamine): -2
- CC (ethane) + CCCNCC(C)=O ⇌ CC(=O)CNCC(C)C + C (methane): -19
- CC(C)CNCC(C)(O)O ⇌ CC(=O)CNCC(C)C + O (water): 37
- CC(=O)O (acetic acid) + NCCC(N)CO ⇌ CC(=O)OCC(N)CCN + O (water): -9
- CC(=O)OCC(N)C(Cl)CN + Cl (hydrogen chloride) ⇌ CC(=O)OCC(N)CCN + ClCl (chlorine): 132
- CC (ethane) + NCCC(N)COC=O ⇌ CC(=O)OCC(N)CCN + C (methane): -44
- CC(N)CCN + COC(C)=O (methyl acetate) ⇌ CC(=O)OCC(N)CCN + C (methane): -23
- NN1CC(C2CC2Cl)CC1=O + Cl (hydrogen chloride) ⇌ NN1CC(C2CC2)CC1=O + ClCl (chlorine): 116
- CCCC1CC(=O)N(N)C1 ⇌ NN1CC(C2CC2)CC1=O + [H][H] (hydrogen): 151
- NN1CC(C2(Cl)CC2)CC1=O + Cl (hydrogen chloride) ⇌ NN1CC(C2CC2)CC1=O + ClCl (chlorine): 125
- CC(C)C1CC(=O)N(N)C1 ⇌ NN1CC(C2CC2)CC1=O + [H][H] (hydrogen): 158
- C=CC1CCCCC1N(C)C ⇌ C#CC1CCCCC1N(C)C + [H][H] (hydrogen): 170
- C#C (acetylene) + CC1CCCCC1N(C)C ⇌ C#CC1CCCCC1N(C)C + C (methane): -26
- C#CC1CCCCC1(Cl)N(C)C + Cl (hydrogen chloride) ⇌ C#CC1CCCCC1N(C)C + ClCl (chlorine): 154
- C#CC1CC(Cl)CCC1N(C)C + Cl (hydrogen chloride) ⇌ C#CC1CCCCC1N(C)C + ClCl (chlorine): 135
- O=C(C=CC1CC1)COc1cccc([N+](=O)[O-])c1 + O (water) ⇌ O=C(C=CC1CC1)COc1ccccc1 + O[N+](=O)[O-] (nitric acid): 123
- O=C(COc1ccccc1)C(Br)CC1CC1 ⇌ O=C(C=CC1CC1)COc1ccccc1 + Br (hydrogen bromide): 50
- OC(C=CC1CC1)COc1ccccc1 ⇌ O=C(C=CC1CC1)COc1ccccc1 + [H][H] (hydrogen): 55
- O=C(COc1ccccc1)CC(Cl)C1CC1 ⇌ O=C(C=CC1CC1)COc1ccccc1 + Cl (hydrogen chloride): 52
- CC(CO)CC(=N)CO ⇌ C=C(C)CC(=N)CO + O (water): 23
- C=C(C)CC + N=CCO ⇌ C=C(C)CC(=N)CO + C (methane): -37
- CC1(CC(=N)CO)CC=CCC1 ⇌ C=C(C)CC(=N)CO + C=CC=C (1,3-butadiene): 155
- C=C(C)CC(=N)C(O)Cl + Cl (hydrogen chloride) ⇌ C=C(C)CC(=N)CO + ClCl (chlorine): 137